# Conformers, computed (gas phase, atoms numbered as in the SMILES, hydrogens last, machine-learned potential, ±0.4 kJ/mol)

## COC(=O)c1cc2c(ccc3ccncc32)cn1

conformer: shape, ΔE (kJ/mol)
1: C1-O2-C3-O4 0°; O2-C3-C5-C6 -179°, 0.0
2: C1-O2-C3-O4 0°; O2-C3-C5-C6 1°, 5.1
3: C1-O2-C3-O4 0°; O2-C3-C5-C6 -1°, 9.9
4: C1-O2-C3-O4 -163°; O2-C3-C5-C6 -148°, 32.2

## COC(=O)c1cc2c(s1)[C@H]([N+](=O)[O-])O2

1: C1-O2-C3-O4 -1°; O2-C3-C5-C6 -180°; C8-C10-N11-O12 92°, 0.0
2: C1-O2-C3-O4 0°; O2-C3-C5-C6 1°; C8-C10-N11-O12 -84°, 0.8

19
COC(=O)c1cc2c(s1)[C@H]([N+](=O)[O-])O2 conformer 1, 0.0 kJ/mol
C 2.519 -2.681 -1.980
O 1.880 -1.722 -1.125
C 0.731 -1.230 -1.606
O 0.248 -1.534 -2.667
C 0.128 -0.258 -0.677
C -1.066 0.399 -0.918
C -1.331 1.173 0.220
C -0.424 1.118 1.221
S 0.885 0.105 0.844
C -1.206 2.248 1.847
N -1.830 1.900 3.169
O -1.125 2.175 4.129
O -2.913 1.361 3.188
O -2.149 2.180 0.756
H 1.862 -3.529 -2.146
H 3.415 -2.984 -1.452
H 2.767 -2.225 -2.934
H -1.637 0.278 -1.822
H -0.753 3.226 1.953

19
COC(=O)c1cc2c(s1)[C@H]([N+](=O)[O-])O2 conformer 2, 0.8 kJ/mol
C -3.055 -2.586 -1.262
O -1.864 -1.798 -1.125
C -1.697 -1.267 0.092
O -2.458 -1.423 1.015
C -0.464 -0.469 0.175
C 0.460 -0.224 -0.827
C 1.426 0.628 -0.274
C 1.254 0.982 1.019
S -0.132 0.286 1.703
C 2.592 1.672 0.898
N 2.516 3.166 1.050
O 2.227 3.842 0.089
O 2.724 3.553 2.190
O 2.659 1.266 -0.487
H -3.931 -1.977 -1.057
H -3.031 -3.424 -0.571
H -3.056 -2.931 -2.288
H 0.390 -0.627 -1.822
H 3.439 1.332 1.483

## COC(=O)c1cc2ccccc2cc1[C@H](OB(O)O)C1CC1

1: C1-O2-C3-O4 2°; O2-C3-C5-C6 -149°; C13-C14-C15-O16 10°; C14-C15-O16-B17 131°; C15-O16-B17-O18 -1°, 0.0
2: C1-O2-C3-O4 0°; O2-C3-C5-C6 -171°; C13-C14-C15-O16 18°; C14-C15-O16-B17 128°; C15-O16-B17-O18 0°, 0.7
3: C1-O2-C3-O4 8°; O2-C3-C5-C6 -107°; C13-C14-C15-O16 -153°; C14-C15-O16-B17 102°; C15-O16-B17-O18 -155°; hydrogen bond O18-H···O4 2.11 Å, 2.5